## Geometry (calculated, isolated molecules, Å, at the energy minimum)

40
C13H17N3O5S2
S -1.100 1.454 3.836
H 0.745 -3.945 -4.141
H -2.285 0.120 5.286
H 0.439 0.973 -3.292
H 0.861 1.672 -1.013
H 2.362 -0.539 1.392
N -0.168 -0.127 -0.805
H 0.879 -0.089 3.053
C -0.395 1.393 -2.728
H -1.205 -0.867 4.265
H 0.832 -1.756 -0.073
C 0.388 -0.026 2.082
C 2.358 -2.472 -4.369
C -0.111 1.235 -1.239
C 2.139 -0.634 -1.341
C 1.968 -1.586 -2.464
C -2.386 0.074 0.943
H -0.235 -0.916 1.971
N 1.083 -2.533 -2.548
H -0.647 -0.721 -1.469
O -1.542 0.668 -3.114
O 2.781 -1.485 -3.536
H -2.418 2.011 1.642
H 2.878 -2.575 -5.302
S -1.384 2.262 -0.369
H 1.816 1.000 0.803
O -2.083 2.500 3.807
N -2.982 -0.915 0.861
C 1.483 -0.018 1.010
O 0.064 1.588 4.662
O 3.021 0.197 -1.353
H -2.290 1.025 -2.624
C 1.325 -3.117 -3.777
C -1.695 1.345 1.162
C -1.918 -0.048 4.276
H -2.744 -0.232 3.595
C -0.507 1.217 2.138
H -0.480 2.453 -2.982
C 1.055 -0.708 -0.272
H 0.100 2.121 2.029

Structure: CS(=O)(=O)[C@H]1CC[C@H](C(=O)c2ncco2)N[C@@H](CO)S[C@H]1C#N